**Calculated bonds broken and formed (isolated molecules, 298.15 K, bond dissociation enthalpies in kJ/mol, machine-learned potential, ±2 kJ/mol)**

O=C(O)CC=NO + chloromethane, CCl → CC=NO + O=C(O)CCl
Broken: C-C in O=C(O)CC=NO 388.7, C-Cl in chloromethane, CCl 349.7
Formed: C-C in CC=NO 409.8, C-Cl in O=C(O)CCl 317.5
ΔH = 738.4 - 727.3 = 11.1 kJ/mol